Computed effects of one substituent (gas phase, 298.15 K, ±3 kJ/mol)

Bond dissociation enthalpy:

substituent: molecule, product, bond dissociation enthalpy (kJ/mol)
vinyl: C=CCCC(C)F, C=C[CH]CC(C)F + [H], 358.4
ethynyl: C#CCCC(C)F, C#C[CH]CC(C)F + [H], 374.8
formyl: CC(F)CCC=O, CC(F)C[CH]C=O + [H], 382.7
amino: CC(F)CCN, CC(F)C[CH]N + [H], 385.6
acetamido: CC(=O)NCCC(C)F, CC(=O)N[CH]CC(C)F + [H], 386.4
hydroxy: CC(F)CCO, CC(F)C[CH]O + [H], 393.0
mercapto: CC(F)CCS, CC(F)C[CH]S + [H], 394.0
methoxycarbonyl: COC(=O)CCC(C)F, COC(=O)[CH]CC(C)F + [H], 397.1
methoxy: COCCC(C)F, CO[CH]CC(C)F + [H], 399.1
chloro: CC(F)CCCl, CC(F)C[CH]Cl + [H], 410.3
hydroxymethyl: CC(F)CCCO, CC(F)C[CH]CO + [H], 413.6
methyl: CCCC(C)F, C[CH]CC(C)F + [H], 413.9
bromo: CC(F)CCBr, CC(F)C[CH]Br + [H], 415.1
isopropyl: CC(C)CCC(C)F, CC(C)[CH]CC(C)F + [H], 415.1
benzyl: CC(F)CCCc1ccccc1, CC(F)C[CH]Cc1ccccc1 + [H], 415.5
aminomethyl: CC(F)CCCN, CC(F)C[CH]CN + [H], 416.6
ethyl: CCCCC(C)F, CC[CH]CC(C)F + [H], 416.6
tert-butyl: CC(F)CCC(C)(C)C, CC(F)C[CH]C(C)(C)C + [H], 416.8
fluoro: CC(F)CCF, CC(F)C[CH]F + [H], 418.5
trifluoromethyl: CC(F)CCC(F)(F)F, CC(F)C[CH]C(F)(F)F + [H], 428.8

Loss of water:

substituent: molecule, product, reaction enthalpy (kJ/mol)
trimethylsilyl: COC(=O)CC(O)[Si](C)(C)C, COC(=O)C=C[Si](C)(C)C + O, 28.0
4-methylphenyl: COC(=O)CC(O)c1ccc(C)cc1, COC(=O)C=Cc1ccc(C)cc1 + O, 32.1
mercapto: COC(=O)CC(O)S, COC(=O)C=CS + O, 32.7
H: COC(=O)CCO, C=CC(=O)OC + O, 44.3
acetyl: COC(=O)CC(O)C(C)=O, COC(=O)C=CC(C)=O + O, 50.2
carbamoyl: COC(=O)CC(O)C(N)=O, COC(=O)C=CC(N)=O + O, 58.5

Proton affinity:

substituent: molecule, product, proton affinity (kJ/mol)
fluoro: O=C(NC(F)C(F)(F)F)c1ccccc1, [OH+]=C(NC(F)C(F)(F)F)c1ccccc1, 841.7
chloro: O=C(NC(Cl)C(F)(F)F)c1ccccc1, [OH+]=C(NC(Cl)C(F)(F)F)c1ccccc1, 855.7
mercapto: O=C(NC(S)C(F)(F)F)c1ccccc1, [OH+]=C(NC(S)C(F)(F)F)c1ccccc1, 872.8
hydroxy: O=C(NC(O)C(F)(F)F)c1ccccc1, OC(NC(=[OH+])c1ccccc1)C(F)(F)F, 872.8
formyl: O=CC(NC(=O)c1ccccc1)C(F)(F)F, O=CC(NC(=[OH+])c1ccccc1)C(F)(F)F, 873.8
methylthio: CSC(NC(=O)c1ccccc1)C(F)(F)F, CSC(NC(=[OH+])c1ccccc1)C(F)(F)F, 879.0
methylsulfonyl: CS(=O)(=O)C(NC(=O)c1ccccc1)C(F)(F)F, CS(=O)(=O)C(NC(=[OH+])c1ccccc1)C(F)(F)F, 879.4
carboxy: O=C(NC(C(=O)O)C(F)(F)F)c1ccccc1, O=C(O)C(NC(=[OH+])c1ccccc1)C(F)(F)F, 881.1
acetoxy: CC(=O)OC(NC(=O)c1ccccc1)C(F)(F)F, CC(=O)OC(NC(=[OH+])c1ccccc1)C(F)(F)F, 883.2
vinyl: C=CC(NC(=O)c1ccccc1)C(F)(F)F, C=CC(NC(=[OH+])c1ccccc1)C(F)(F)F, 885.4
acetyl: CC(=O)C(NC(=O)c1ccccc1)C(F)(F)F, CC(=O)C(NC(=[OH+])c1ccccc1)C(F)(F)F, 887.7
methyl: CC(NC(=O)c1ccccc1)C(F)(F)F, CC(NC(=[OH+])c1ccccc1)C(F)(F)F, 888.2
dimethylamino: CN(C)C(NC(=O)c1ccccc1)C(F)(F)F, CN(C)C(NC(=[OH+])c1ccccc1)C(F)(F)F, 889.5
cyclopropyl: O=C(NC(C1CC1)C(F)(F)F)c1ccccc1, [OH+]=C(NC(C1CC1)C(F)(F)F)c1ccccc1, 893.1
isopropyl: CC(C)C(NC(=O)c1ccccc1)C(F)(F)F, CC(C)C(NC(=[OH+])c1ccccc1)C(F)(F)F, 893.2
methoxycarbonyl: COC(=O)C(NC(=O)c1ccccc1)C(F)(F)F, COC(=O)C(NC(=[OH+])c1ccccc1)C(F)(F)F, 896.3
tert-butyl: CC(C)(C)C(NC(=O)c1ccccc1)C(F)(F)F, CC(C)(C)C(NC(=[OH+])c1ccccc1)C(F)(F)F, 897.1
acetamido: CC(=O)NC(NC(=O)c1ccccc1)C(F)(F)F, CC(=O)NC(NC(=[OH+])c1ccccc1)C(F)(F)F, 898.0
carbamoyl: NC(=O)C(NC(=O)c1ccccc1)C(F)(F)F, NC(=O)C(NC(=[OH+])c1ccccc1)C(F)(F)F, 900.1
amino: NC(NC(=O)c1ccccc1)C(F)(F)F, NC(NC(=[OH+])c1ccccc1)C(F)(F)F, 905.7